## Electron affinities of radicals, calculated (gas phase, 298.15 K, ±0.5 kcal/mol)

| radical | anion | electron affinity (kcal/mol) |
| --- | --- | --- |
| CS(=O)(=O)[C]1CCCC1C1CC1 | CS(=O)(=O)[C-]1CCCC1C1CC1 | 40.7 |
| CP(C)(=O)C1CCC[C]1C=O | CP(C)(=O)C1CCC[C-]1C=O | 46.4 |
| CS(=O)(=O)C1CCC[C]1C#N | CS(=O)(=O)C1CCC[C-]1C#N | 48.4 |
| CS(=O)(=O)[C]1CCCC1C(F)(F)F | CS(=O)(=O)[C-]1CCCC1C(F)(F)F | 50.9 |
| CS(=O)(=O)[C]1CCCC1C#N | CS(=O)(=O)[C-]1CCCC1C#N | 52.0 |
| [CH2]S(=O)(=O)C1CCCC1C1CC1 | [CH2-]S(=O)(=O)C1CCCC1C1CC1 | 52.0 |
| CP(C)(=O)C1CCCC1C[O] | CP(C)(=O)C1CCCC1C[O-] | 55.8 |
| [CH2]S(=O)(=O)C1CCCC1C(F)(F)F | [CH2-]S(=O)(=O)C1CCCC1C(F)(F)F | 58.1 |
| [CH2]S(=O)(=O)C1CCCC1C#N | [CH2-]S(=O)(=O)C1CCCC1C#N | 61.6 |